## Conformers, computed (gas phase, atoms numbered as in the SMILES, hydrogens last, ±0.1 kcal/mol)

### COC(=O)c1cocc1Br

conformer  shape                             ΔE (kcal/mol)
1          C1-O2-C3-O4 0°; O2-C3-C5-C6 0°    0.00
2          C1-O2-C3-O4 0°; O2-C3-C5-C6 179°  0.09

### N#Cc1cc2cccc(N)c2[nH]1

conformer  shape              ΔE (kcal/mol)
1          C8-C9-N10-H17 -8°  0.00
2          C8-C9-N10-H17 58°  1.75

### O=C(CF)O/N=C/c1ccc(C(F)(F)F)cc1

conformer  shape                                                                                        ΔE (kcal/mol)
1          O1-C2-C3-F4 0°; O1-C2-O5-N6 -180°; C2-O5-N6-C7 180°; N6-C7-C8-C9 0°; C10-C11-C12-F13 31°     0.00
2          O1-C2-C3-F4 -179°; O1-C2-O5-N6 0°; C2-O5-N6-C7 180°; N6-C7-C8-C9 -180°; C10-C11-C12-F13 32°  0.08
3          O1-C2-C3-F4 -179°; O1-C2-O5-N6 0°; C2-O5-N6-C7 179°; N6-C7-C8-C9 0°; C10-C11-C12-F13 135°    0.12
4          O1-C2-C3-F4 0°; O1-C2-O5-N6 0°; C2-O5-N6-C7 -179°; N6-C7-C8-C9 0°; C10-C11-C12-F13 29°       0.35
5          O1-C2-C3-F4 122°; O1-C2-O5-N6 169°; C2-O5-N6-C7 175°; N6-C7-C8-C9 6°; C10-C11-C12-F13 -152°  2.08

### CNc1nnnn1C(C)(C)COCC(C)C

conformer  shape                                                                                                                               ΔE (kcal/mol)
1          C1-N2-C3-N4 9°; N6-N7-C8-C9 129°; N7-C8-C11-O12 -64°; C8-C11-O12-C13 -176°; C11-O12-C13-C14 -174°; hydrogen bond N2-H···O12 2.01 Å  0.00
2          C1-N2-C3-N4 8°; N6-N7-C8-C9 59°; N7-C8-C11-O12 65°; C8-C11-O12-C13 110°; C11-O12-C13-C14 -180°; hydrogen bond N2-H···O12 1.90 Å     2.46
3          C1-N2-C3-N4 9°; N6-N7-C8-C9 57°; N7-C8-C11-O12 69°; C8-C11-O12-C13 166°; C11-O12-C13-C14 -83°; hydrogen bond N2-H···O12 1.93 Å      2.54
4          C1-N2-C3-N4 -4°; N6-N7-C8-C9 -43°; N7-C8-C11-O12 56°; C8-C11-O12-C13 -113°; C11-O12-C13-C14 -174°                                   2.96
5          C1-N2-C3-N4 -2°; N6-N7-C8-C9 26°; N7-C8-C11-O12 -28°; C8-C11-O12-C13 -69°; C11-O12-C13-C14 -167°; hydrogen bond N2-H···O12 2.05 Å   4.10

### CC(=O)Nc1nccnn1

conformer  shape                                ΔE (kcal/mol)
1          C1-C2-N4-C5 0°; C2-N4-C5-N6 -180°    0.00
2          C1-C2-N4-C5 -1°; C2-N4-C5-N6 0°      0.18
3          C1-C2-N4-C5 180°; C2-N4-C5-N6 -17°   3.05
4          C1-C2-N4-C5 -180°; C2-N4-C5-N6 166°  4.53

### N[C@@H]1CC[C@@H]([N+](=O)[O-])CN1

conformer  shape                                                                            ΔE (kcal/mol)
1          H11-N1-C2-C3 -173°; C4-C5-N6-O7 -117°; N1 on C2 equatorial; N6 on C5 equatorial  0.00
2          H11-N1-C2-C3 -175°; C4-C5-N6-O7 50°; N1 on C2 equatorial; N6 on C5 equatorial    0.10
3          H11-N1-C2-C3 -48°; C4-C5-N6-O7 -119°; N1 on C2 equatorial; N6 on C5 equatorial   2.94
4          H11-N1-C2-C3 -57°; C4-C5-N6-O7 65°                                               3.54